**Proton affinities, computed (gas phase, 298.15 K, machine-learned potential, ±0.02 eV)**

**CC(=O)OC1C=CCOO1**

ion formed: atom, proton affinity (eV)
CC(=[OH+])OC1C=CCOO1: O, 8.810
CC(=O)[OH+]C1C=CCOO1: O, 8.061

**CC(C)(C)C1C=CCOO1**

CC(C)(C)C1C=CCO[OH+]1: O, 8.092
CC(C)(C)C1C=CC[OH+]O1: O, 8.084

**CC(C)C1C=CCOO1**

CC(C)C1C=CCO[OH+]1: O, 8.153
CC(C)C1C=CC[OH+]O1: O, 8.021

**CN(C)C1C=CCOO1**

C[NH+](C)C1C=CCOO1: N, 9.900

**CP(C)C1C=CCOO1**

C[PH+](C)C1C=CCOO1: P, 9.815
CP(C)C1C=CCO[OH+]1: O, 8.136

**CS(=O)(=O)C1C=CCOO1**

CS(=O)(=[OH+])C1C=CCOO1: O, 8.475

**C[Si](C)(C)C1C=CCOO1**

C[Si](C)(C)C1C=CCO[OH+]1: O, 8.278

**Clc1ccc(C2C=CCOO2)cc1**

Clc1ccc(C2C=CCO[OH+]2)cc1: O, 8.163
Clc1ccc(C2C=CC[OH+]O2)cc1: O, 8.047